# Geometry (calculated, gas phase, Å, at the energy minimum)

## C=CCSc1cc(/C=C/S(=O)(=O)[C@@]2(C)C[C@H](CO)NO2)co1, C14H19NO5S2

41
C14H19NO5S2
C 5.320 2.809 -1.818
N -2.425 -3.038 -0.212
H -4.373 -3.450 0.397
H -1.240 2.603 -0.271
C 1.091 3.669 -1.240
C -1.055 0.643 -0.941
H 1.711 0.621 -2.271
C -3.550 -1.692 1.412
H -1.987 -3.836 2.242
H -3.690 -4.792 3.563
H 7.348 1.194 -0.935
O -3.207 1.351 0.338
H -3.628 -1.701 2.496
H 6.371 0.320 0.367
C 2.655 2.569 -2.301
H -1.188 -1.229 2.797
C -1.383 -0.454 2.057
H -0.531 -0.147 -1.460
H -1.906 0.373 2.531
H 0.668 4.554 -0.798
O -1.492 -2.066 0.298
H -0.433 -0.098 1.663
H -2.848 -2.569 -1.011
C 1.680 1.667 -2.023
H 5.056 3.794 -1.436
O -3.343 -0.476 -1.347
S 4.148 2.418 -3.164
C -2.236 -1.045 0.960
O -3.934 -4.119 2.928
C 0.643 2.385 -1.333
H 4.397 1.620 -0.217
C 6.406 1.058 -0.420
C 5.331 1.776 -0.744
C -2.978 -4.121 1.878
C -3.436 -3.115 0.841
O 2.300 3.810 -1.826
S -2.621 0.207 -0.303
H -4.415 -1.169 1.010
C -0.613 1.898 -0.806
H 6.291 2.878 -2.307
H -2.903 -5.102 1.407

Rotational constants (GHz): 0.473, 0.089, 0.081

## C=CCSc1cc(/C=C\S(=O)(=O)[C@@]2(C)C[C@@H](CO)NO2)co1, C14H19NO5S2

41
C14H19NO5S2
C -2.207 -1.215 -0.970
C 0.274 -3.581 -2.230
O 0.823 3.950 -0.843
H 2.405 4.940 -0.109
O -3.233 -3.204 -1.067
H 0.645 -4.479 -1.756
H -0.152 3.183 1.647
O 0.865 1.944 2.754
C 2.262 2.108 0.859
H -0.595 -1.539 -3.623
C -0.932 -0.291 1.898
C -1.134 -2.437 -3.918
C 2.210 0.011 2.352
H 2.620 -0.631 1.577
H -0.921 -4.606 -3.621
H 0.608 -2.630 -1.834
H 2.622 3.921 1.992
H 2.051 1.990 -0.203
C 1.835 3.496 1.367
H 0.899 5.306 0.728
H -1.791 -0.272 -1.276
H -1.119 -2.517 -5.005
O 0.614 -0.450 -0.231
H 3.322 1.926 1.021
C -2.776 -2.129 -1.795
S 0.078 0.499 0.704
H 3.020 0.434 2.944
C 1.486 4.500 0.274
H -0.753 0.058 2.904
O -0.646 1.639 0.176
H -2.360 -1.642 2.499
H 0.147 3.324 -0.557
C -2.298 -1.752 0.358
C -0.572 -3.647 -3.258
H -3.269 -3.679 0.939
C 1.441 1.151 1.726
N 0.672 3.272 2.239
C -1.858 -1.224 1.633
C -2.954 -2.942 0.221
H 1.575 -0.584 3.006
S -2.908 -2.201 -3.521

Rotational constants (GHz): 0.466, 0.132, 0.123

## C=CCSc1ccc2c([C@@H](C)C(C)(C)C)cccc2n1, C18H23NS

43
C18H23NS
H -0.364 -2.821 -1.527
H -0.630 6.303 -4.030
H 1.380 -4.369 1.586
C 0.424 -1.066 -2.470
C 0.369 5.122 -2.600
H -1.379 -4.272 2.569
H 1.139 0.841 -3.162
C 1.419 4.994 -1.548
C -0.156 -1.769 -1.398
H 0.716 7.144 -3.085
C 0.381 2.945 -0.024
C -0.490 1.010 1.087
C 0.139 6.248 -3.273
H -1.530 -1.259 1.633
H -2.907 -2.227 -0.193
H 1.979 5.921 -1.437
H 0.034 -4.511 0.463
H 1.737 -2.342 2.932
H 1.521 -1.235 1.575
C -1.080 -1.960 0.928
C -0.464 -1.155 -0.201
H 1.325 -3.338 0.159
C 0.715 -3.801 0.934
C -0.211 2.343 1.120
H -2.801 -3.253 1.234
C 0.696 0.273 -2.358
H -0.216 4.232 -2.795
H 0.522 -1.069 3.023
C 0.996 -1.789 2.353
H -1.880 -3.653 -0.210
C -0.030 -2.756 1.762
S 0.727 4.665 0.095
H -0.002 -3.893 3.598
H -1.354 -2.764 3.489
C 0.385 0.949 -1.161
H 2.104 4.177 -1.766
N 0.667 2.289 -1.116
H -0.429 2.944 1.991
C -0.198 0.242 -0.076
C -0.740 -3.463 2.919
H -0.935 0.545 1.953
H 0.654 -1.591 -3.387
C -2.230 -2.830 0.410

Rotational constants (GHz): 0.736, 0.150, 0.136

## C=CCSc1ccnc(CC(=O)[C@@H]2[C@@H](B(O)O)CCC[C@@H]2C=C)n1, C17H23BN2O3S

47
C17H23BN2O3S
H -1.489 2.897 0.684
H 0.266 -0.624 -3.683
N -2.867 -1.540 0.101
C 1.895 2.948 1.383
C 0.586 3.441 0.776
H 2.721 3.581 1.052
H -2.675 0.864 -0.551
H 2.212 -3.427 -2.801
H -1.953 0.486 -2.145
C 1.011 0.597 1.422
H -1.895 -4.769 0.086
H 1.357 -2.044 -2.088
C -0.590 2.563 1.222
B -0.961 2.759 2.747
O -1.498 1.704 3.433
H 0.669 3.419 -0.312
H -1.129 0.481 1.349
C -0.944 -3.146 -1.001
C 1.237 -2.955 -2.670
H 0.399 4.473 1.072
H -1.052 4.088 4.209
H 3.081 1.148 1.503
C -1.901 -3.716 -0.152
C 2.171 1.495 1.009
C 0.584 -2.683 -3.985
O 0.336 1.192 -1.442
C -1.923 -1.112 -0.731
H 3.092 -0.820 0.171
H 2.303 -2.481 0.360
S 0.328 -4.153 -1.653
H -3.606 -3.218 1.047
H 0.397 -1.510 1.452
C -0.514 0.902 -0.629
C 1.208 -0.862 1.128
C 0.168 -1.471 -4.349
O -0.773 3.996 3.297
H -0.282 -1.307 -5.318
H 0.904 0.682 2.513
C -2.840 -2.856 0.374
H 0.462 -3.529 -4.651
C -1.865 0.352 -1.069
H 2.327 1.418 -0.067
H 1.845 3.042 2.473
C 2.259 -1.413 0.522
N -0.961 -1.854 -1.294
C -0.348 1.076 0.869
H -1.751 1.888 4.338

Rotational constants (GHz): 0.392, 0.146, 0.132

## C=CCSc1ccnc(CC(=O)[C@@H]2[C@@H](C=C)CCC[C@H]2B(O)O)n1, C17H23BN2O3S

47
C17H23BN2O3S
C 5.666 0.344 -1.758
H -0.823 2.520 3.632
H 3.235 -0.502 -1.220
O -0.061 -1.198 0.958
C -1.159 3.077 1.585
C -0.854 -0.546 0.314
H 1.809 -4.770 -2.922
C 1.208 2.050 -0.880
C 3.420 -0.580 -2.290
C -0.046 2.193 -0.453
H -1.115 -0.006 -1.721
B -3.038 -0.852 2.358
N -0.952 -3.212 -1.780
H 6.626 0.736 -2.058
H -0.431 3.889 1.607
C 1.175 -3.974 -2.563
S 3.331 -2.329 -2.766
H -2.141 3.662 3.413
H -2.378 0.954 0.283
H 0.338 1.529 1.523
H -3.544 1.899 2.404
H -2.896 -1.230 4.270
H -2.987 1.388 3.985
C -2.027 0.361 2.330
C -1.231 -0.903 -1.111
C 1.654 -2.669 -2.396
O -3.381 -1.522 3.498
N 0.875 -1.690 -1.956
C -0.522 1.851 0.926
H -0.798 2.587 -1.132
H -1.147 0.083 2.924
C -0.392 -2.013 -1.657
H -4.223 -1.988 1.326
H 2.621 -0.059 -2.813
H -0.596 -5.162 -2.350
C 4.766 -0.051 -2.658
H 5.457 0.284 -0.698
H 1.495 2.317 -1.888
H -2.283 -1.186 -1.103
C -2.652 1.611 2.970
H -1.993 3.415 0.960
C -0.148 -4.183 -2.242
O -3.638 -1.238 1.196
C -1.527 0.677 0.914
H 1.978 1.655 -0.231
C -1.670 2.775 2.987
H 4.997 0.007 -3.715

Rotational constants (GHz): 0.323, 0.135, 0.103

## C=CCSc1ccnc(CC(=O)[C@@H]2[C@H](C=C)CCC[C@@H]2B(O)O)n1, C17H23BN2O3S

47
C17H23BN2O3S
H -1.737 -4.649 -0.522
C 0.526 -3.645 2.684
C -1.710 4.684 -0.713
H 2.517 -2.832 2.422
O -2.131 -2.346 -0.724
H -2.306 -1.766 2.027
C 2.232 2.738 -4.742
C 1.125 -1.458 1.517
H -2.224 5.536 -1.131
C -1.715 4.421 0.639
H 1.771 -0.586 1.647
C 2.174 -1.411 -0.752
C -1.010 3.781 -1.521
H -2.234 5.074 1.328
C 0.203 1.352 0.880
H 1.510 -1.953 3.564
H 2.732 -0.516 -0.506
C -0.342 -1.016 1.740
H 0.810 -4.294 3.514
H -0.443 1.743 -3.245
C -1.334 -2.195 1.753
C 1.357 -1.985 0.131
H 1.788 2.847 -2.690
H 1.068 1.093 0.269
H 1.859 2.630 -5.752
H -1.586 -4.003 2.917
C 1.501 -2.477 2.603
N -0.375 2.732 -1.007
S -0.984 4.050 -3.249
C -0.731 0.151 0.858
N -1.095 3.360 1.178
H -0.356 -0.579 2.751
H 0.581 -4.250 1.779
O -1.451 -4.309 0.329
C -0.905 -3.154 2.875
H -0.976 -2.633 3.836
H 0.536 1.537 1.900
H 3.299 2.843 -4.614
H -0.369 2.470 -4.865
B -1.631 -2.952 0.381
H -2.221 -1.394 -0.575
H 0.836 -2.892 -0.155
C -0.074 2.589 -3.823
C -0.461 2.570 0.320
H 2.315 -1.824 -1.741
O -1.742 0.178 0.185
C 1.405 2.739 -3.697

Rotational constants (GHz): 0.365, 0.119, 0.109